**Computed enthalpies of isomers of C16H31N2O2P (isolated molecules, 298.15 K, machine-learned potential, ±0.3 kcal/mol)**

isomer: ΔH relative to the lowest isomer listed (kcal/mol)
- C[P@@](COCN1CCC1)[C@@H]1CCC[C@H]2CN[C@]2(CCO)C1: 2.5
- C[P@@](COCN1CCC1)[C@H]1CCC[C@@H]2CN[C@@]2(CCO)C1: 0.0
- C[P@@](COCN1CCC1)[C@@H]1CCC[C@@H]2CN[C@@]2(CCO)C1: 6.3
- C[P@@](COCN1CCC1)[C@@H]1CCC[C@@H]2CN[C@]2(CCO)C1: 0.4